Geometry of N=CCl, CH2ClN, calculated (isolated molecules, Å, at the energy minimum)

5
N=CCl CH2ClN
Cl -0.513 -0.806 1.417
H 0.019 1.349 0.572
C -0.009 0.338 0.190
N 0.291 0.057 -0.993
H 0.211 -0.939 -1.187

Rotational constants (GHz): 64.280, 6.150, 5.613